Distorted molecules, calculated positions (Å) and forces (kJ/mol/Å, ±0.9). Atoms in the order of the SMILES, hydrogens last

**C[S@](=O)C#CCc1ccccc1**

Energy above the relaxed shape: 237.1 kJ/mol

atom x y z Fx Fy Fz
C1 3.149 -1.315 -1.634 -114.6 -110.3 -89.2
S2 3.350 0.391 -1.782 564.4 68.1 407.8
O3 4.710 0.437 -0.434 -268.7 28.8 -338.2
C4 2.167 0.937 -0.792 -155.0 48.3 8.9
C5 1.149 1.417 -0.348 -22.3 1.8 6.9
C6 -0.099 1.937 0.210 10.3 3.1 15.5
C7 -1.091 0.832 0.501 2.2 -0.8 -3.3
C8 -2.172 0.614 -0.347 1.5 2.7 -3.5
C9 -3.073 -0.415 -0.090 -0.8 -1.8 1.6
C10 -2.896 -1.233 1.020 1.2 2.5 -0.1
C11 -1.817 -1.017 1.871 -0.1 -1.2 0.5
C12 -0.917 0.009 1.611 0.7 -2.2 3.0
H13 2.281 -1.366 -2.289 -34.3 -121.4 -10.3
H14 3.992 -1.847 -2.069 2.7 31.1 -5.3
H15 2.920 -1.698 -0.644 13.1 51.1 5.5
H16 0.135 2.484 1.125 -3.2 1.3 2.4
H17 -0.532 2.654 -0.488 3.2 -0.7 -2.6
H18 -2.311 1.250 -1.212 -0.1 -1.2 1.9
H19 -3.910 -0.576 -0.753 -0.1 0.6 -0.3
H20 -3.596 -2.030 1.223 -0.5 -0.9 0.2
H21 -1.676 -1.648 2.738 0.3 1.0 -1.2
H22 -0.075 0.172 2.271 0.0 0.0 -0.1

**CC(=O)N[C@H](C[C@@H]1CO1)N=O**

Energy above the relaxed shape: 126.6 kJ/mol

atom x y z Fx Fy Fz
C1 0.931 3.038 -0.568 5.7 103.4 -106.1
C2 1.481 1.733 -0.151 -899.4 -62.1 -282.1
O3 2.536 1.561 0.180 894.8 -122.7 279.7
N4 0.551 0.664 -0.213 245.6 -66.9 72.9
C5 0.980 -0.654 0.290 67.4 143.7 -190.2
C6 -0.071 -1.693 -0.068 117.2 54.3 -356.2
C7 -1.400 -1.354 0.445 -12.9 -183.0 -182.0
C8 -2.590 -1.610 -0.383 -87.6 -282.6 -47.8
O9 -2.124 -0.354 -0.150 -21.0 323.3 -131.3
N10 1.062 -0.648 1.775 -89.6 119.1 -55.8
O11 1.854 -1.436 2.153 140.1 -134.3 104.4
H12 -0.003 3.036 -1.131 -4.8 -26.7 41.7
H13 0.855 3.590 0.348 -30.0 60.9 29.8
H14 1.656 3.551 -1.217 -5.1 -20.5 39.4
H15 -0.401 0.834 -0.310 -160.2 34.5 -23.4
H16 2.011 -0.862 -0.181 -148.3 4.2 102.1
H17 0.291 -2.647 0.268 -11.5 -51.9 21.0
H18 -0.100 -1.722 -1.277 1.2 -1.7 263.8
H19 -1.499 -1.360 1.448 -38.8 -17.7 315.7
H20 -2.526 -2.127 -1.378 47.2 102.3 71.3
H21 -3.527 -1.884 0.081 -9.8 24.6 33.1

**C#CCc1ccc(C(F)F)cc1**

Energy above the relaxed shape: 45.3 kJ/mol

atom x y z Fx Fy Fz
C1 1.291 3.881 0.539 -301.3 -273.0 -257.1
C2 0.515 3.179 -0.123 162.0 125.2 144.6
C3 -0.382 2.300 -0.897 9.2 73.8 -87.7
C4 -0.317 0.854 -0.507 -69.1 39.8 133.1
C5 -1.151 0.385 0.534 200.4 -177.2 -98.3
C6 -0.980 -0.982 0.932 -108.8 274.0 -47.3
C7 -0.108 -1.791 0.277 144.9 -132.5 -76.8
C8 0.026 -3.236 0.744 239.4 87.3 -81.0
F9 -1.117 -3.704 1.165 -135.6 -69.2 73.3
F10 0.435 -4.014 -0.322 -17.2 12.1 25.1
C11 0.737 -1.323 -0.769 -216.0 189.8 193.4
C12 0.625 0.035 -1.090 106.4 -85.0 -157.2
H13 1.921 4.447 1.104 117.8 109.0 102.3
H14 -0.125 2.418 -1.979 -19.9 -10.8 74.4
H15 -1.410 2.651 -0.783 8.0 7.9 -1.0
H16 -1.806 1.048 1.040 -55.7 32.1 29.5
H17 -1.630 -1.316 1.701 -22.1 -59.1 57.6
H18 0.834 -3.361 1.515 -89.4 6.7 -44.0
H19 1.413 -1.943 -1.239 117.4 -116.4 -83.9
H20 1.269 0.437 -1.923 -70.3 -34.5 101.0

**C=CCC(=O)SCN**

Energy above the relaxed shape: 154.2 kJ/mol

atom x y z Fx Fy Fz
C1 2.460 1.939 1.558 -356.1 420.7 -288.1
C2 1.621 1.748 0.507 330.0 -369.8 399.2
C3 1.372 0.372 0.057 297.8 -179.4 -14.3
C4 -0.012 -0.156 0.106 22.2 -4.4 -221.5
O5 -0.990 0.527 0.284 -10.3 -25.0 69.6
S6 -0.051 -1.792 -0.680 -167.1 59.1 112.8
C7 -2.019 -1.871 -0.504 153.7 -426.5 -116.9
N8 -2.736 -1.149 -1.462 -89.0 -331.8 31.0
H9 2.467 2.920 2.006 36.5 22.8 -7.5
H10 2.942 1.241 2.042 232.2 -361.0 195.0
H11 1.020 2.433 0.153 -257.6 361.3 -171.9
H12 2.109 -0.420 0.508 -133.4 144.9 -11.0
H13 1.778 0.301 -0.967 -85.2 -12.1 -19.8
H14 -2.113 -3.028 -0.687 -13.3 210.6 38.8
H15 -2.200 -1.702 0.557 -19.7 53.1 -45.7
H16 -2.606 -0.254 -1.253 28.5 465.4 45.6
H17 -2.593 -1.352 -2.433 30.8 -27.9 4.9